Relaxed molecules: calculated positions (Å); atoms in no particular order

{"atoms": ["H", "H", "H", "C", "H", "C", "Cl", "C", "C", "H", "C", "C", "H", "C", "H", "C", "H", "S", "O", "H", "C"],
 "positions": [[-2.49, 0.56, 2.25], [-0.95, 0.77, -0.76], [-1.14, 3.35, 0.09], [0.73, -1.4, -0.68], [2.27, -2.53, 0.32], [-0.77, 1.59, 1.28], [-0.6, 4.13, 2.23], [-0.45, 3.01, 0.85], [-2.24, 1.42, 1.6], [-0.19, 1.33, 2.17], [1.78, -3.19, -1.74], [-0.45, 0.61, 0.19], [0.77, -3.22, -3.7], [0.91, -2.79, -2.72], [0.89, -0.56, 1.29], [1.67, -2.39, -0.57], [0.57, 3.08, 0.49], [-0.04, -1.46, -2.22], [-3.11, 2.12, 1.14], [2.46, -4.02, -1.86], [0.39, -0.42, 0.34]]}

Bonds of each atom but hydrogen, with their lengths:
C4: C16 1.37, S18 1.72, C21 1.45
C6: C8 1.52, C9 1.51, H10 1.09, C12 1.50
Cl7: C8 1.78
C8: H3 1.08, C6 1.52, Cl7 1.78, H17 1.08
C9: H1 1.11, C6 1.51, O19 1.21
C11: C14 1.37, C16 1.42, H20 1.08
C12: H2 1.09, C6 1.50, C21 1.34
C14: C11 1.37, H13 1.08, S18 1.71
C16: C4 1.37, H5 1.08, C11 1.42
S18: C4 1.72, C14 1.71
O19: C9 1.21
C21: C4 1.45, C12 1.34, H15 1.08

Double bonds: C9=O19, C12=C21
Aromatic bonds: C4:C16, C4:S18, C11:C14, C11:C16, C14:S18

SMILES: O=C[C@@H](/C=C/c1cccs1)CCl

Atoms in the order of the SMILES: O19, C9, C6, C12, C21, C4, C16, C11, C14, S18, C8, Cl7

{"atoms": ["C", "S", "C", "O", "C", "H", "H", "O", "F", "H", "O", "C", "F", "H"],
 "positions": [[-1.2, -0.37, -1.83], [-0.55, 1.15, -1.1], [0.35, -0.33, 1.88], [1.82, -0.14, -1.29], [1.03, 0.36, -0.55], [-0.5, -0.68, -2.61], [-0.48, 0.26, 2.27], [2.08, 1.26, 1.39], [1.08, -0.84, 2.88], [-1.31, -1.12, -1.06], [-1.26, 1.41, 0.18], [1.24, 0.52, 0.97], [-0.14, -1.36, 1.14], [-2.16, -0.11, -2.27]]}

Bonds of each atom but hydrogen, with their lengths:
C1: S2 1.81, H6 1.09, H10 1.08, H14 1.09
S2: C1 1.81, C5 1.85, O11 1.49
C3: H7 1.09, F9 1.34, C12 1.53, F13 1.36
O4: C5 1.19
C5: S2 1.85, O4 1.19, C12 1.54
O8: C12 1.20
F9: C3 1.34
O11: S2 1.49
C12: C3 1.53, C5 1.54, O8 1.20
F13: C3 1.36

Double bonds: S2=O11, O4=C5, O8=C12

SMILES: C[S@@](=O)C(=O)C(=O)C(F)F

Atoms in the order of the SMILES: C1, S2, O11, C5, O4, C12, O8, C3, F13, F9

{"atoms": ["O", "H", "H", "C", "N", "H", "C", "H", "H", "C", "O", "H", "C", "H", "O", "C"],
 "positions": [[0.75, 1.17, -0.95], [-0.71, -1.81, 1.29], [-0.7, 1.22, 0.98], [-2.33, 0.32, -0.1], [2.73, 0.13, -0.74], [-0.94, 0.96, -1.23], [0.8, -0.94, 0.17], [3.28, -0.61, -0.35], [1.35, -1.87, 0.15], [-0.37, -0.9, 0.83], [-1.89, 0.74, -1.29], [3.19, 0.89, -1.21], [-1.27, 0.29, 1.0], [-1.8, 0.2, 1.94], [-3.47, -0.01, 0.08], [1.4, 0.21, -0.55]]}

Bonds of each atom but hydrogen, with their lengths:
O1: C16 1.23
C4: O11 1.34, C13 1.53, O15 1.20
N5: H8 1.00, H12 1.01, C16 1.35
C7: H9 1.08, C10 1.34, C16 1.48
C10: H2 1.07, C7 1.34, C13 1.50
O11: C4 1.34, H6 0.98
C13: H3 1.09, C4 1.53, C10 1.50, H14 1.08
O15: C4 1.20
C16: O1 1.23, N5 1.35, C7 1.48

Double bonds: O1=C16, C4=O15, C7=C10

SMILES: NC(=O)/C=C\CC(=O)O

Atoms in the order of the SMILES: N5, C16, O1, C7, C10, C13, C4, O15, O11